**Conformers, computed (gas phase, atoms numbered as in the SMILES, hydrogens last, machine-learned potential, ±0.1 kcal/mol)**

C=C[C@@H](OC(=O)CC1CC1)c1ccc(C#N)cc1

conformer: shape | relative energy (kcal/mol)
- 1: C1-C2-C3-O4 0°; C2-C3-O4-C5 -161°; C3-O4-C5-O6 7°; O4-C5-C7-C8 71°; C5-C7-C8-C9 144° | 0.00
- 2: C1-C2-C3-O4 1°; C2-C3-O4-C5 -157°; C3-O4-C5-O6 1°; O4-C5-C7-C8 161°; C5-C7-C8-C9 -155° | 0.30
- 3: C1-C2-C3-O4 0°; C2-C3-O4-C5 -154°; C3-O4-C5-O6 2°; O4-C5-C7-C8 -61°; C5-C7-C8-C9 -149° | 0.41
- 4: C1-C2-C3-O4 -132°; C2-C3-O4-C5 -158°; C3-O4-C5-O6 2°; O4-C5-C7-C8 153°; C5-C7-C8-C9 -156° | 0.59
- 5: C1-C2-C3-O4 -132°; C2-C3-O4-C5 -157°; C3-O4-C5-O6 4°; O4-C5-C7-C8 178°; C5-C7-C8-C9 -153° | 0.62

C=C[C@@H](OC(=O)CC1CC1)c1ccc(C)cc1

- 1: C1-C2-C3-O4 2°; C2-C3-O4-C5 -156°; C3-O4-C5-O6 8°; O4-C5-C7-C8 72°; C5-C7-C8-C9 146° | 0.00
- 2: C1-C2-C3-O4 0°; C2-C3-O4-C5 -157°; C3-O4-C5-O6 8°; O4-C5-C7-C8 71°; C5-C7-C8-C9 74° | 0.03
- 3: C1-C2-C3-O4 0°; C2-C3-O4-C5 -154°; C3-O4-C5-O6 4°; O4-C5-C7-C8 -159°; C5-C7-C8-C9 87° | 0.26
- 4: C1-C2-C3-O4 0°; C2-C3-O4-C5 -159°; C3-O4-C5-O6 5°; O4-C5-C7-C8 -171°; C5-C7-C8-C9 158° | 0.35
- 5: C1-C2-C3-O4 123°; C2-C3-O4-C5 -163°; C3-O4-C5-O6 6°; O4-C5-C7-C8 60°; C5-C7-C8-C9 142° | 0.60

C=C[C@@H](OC(=O)CC1CCC1)C(=O)O

- 1: C1-C2-C3-O4 130°; C2-C3-O4-C5 -175°; C3-O4-C5-O6 4°; O4-C5-C7-C8 85°; C5-C7-C8-C9 -176° | 0.00
- 2: C1-C2-C3-O4 -4°; C2-C3-O4-C5 -170°; C3-O4-C5-O6 4°; O4-C5-C7-C8 -177°; C5-C7-C8-C9 174° | 0.02
- 3: C1-C2-C3-O4 129°; C2-C3-O4-C5 -175°; C3-O4-C5-O6 3°; O4-C5-C7-C8 178°; C5-C7-C8-C9 -174° | 0.24
- 4: C1-C2-C3-O4 0°; C2-C3-O4-C5 -167°; C3-O4-C5-O6 4°; O4-C5-C7-C8 -75°; C5-C7-C8-C9 72° | 0.41
- 5: C1-C2-C3-O4 -1°; C2-C3-O4-C5 -172°; C3-O4-C5-O6 2°; O4-C5-C7-C8 -173°; C5-C7-C8-C9 175° | 0.70